## Computed torsional profiles of CC(C)(C)[C@@H](O)Cl (isolated molecules, the rest relaxed at each angle, atoms numbered as in the SMILES, hydrogens last, ±0.4 kJ/mol)

C1-C2-C5-O6 angle (degrees)	energy (kJ/mol)
0	30
30	14
60	0
90	13
120	30
150	12
180	0
210	14
240	30
270	13
300	0
330	12